Calculated proton affinities (gas phase, 298.15 K, from a machine-learned potential, ±0.5 kcal/mol)

FC(F)(F)Oc1cc(OCc2cnoc2)no1

ion formed	atom	proton affinity (kcal/mol)
FC(F)(F)Oc1cc(OCc2c[nH+]oc2)no1	N	205.4
FC(F)(F)Oc1cc(OCc2cnoc2)[nH+]o1	N	202.0
FC(F)(F)Oc1cc([OH+]Cc2cnoc2)no1	O	171.0
FC(F)(F)[OH+]c1cc(OCc2cnoc2)no1	O	147.8

CC(=O)NCOC(=O)CN(C)C

ion formed	atom	proton affinity (kcal/mol)
CC(=O)NCOC(=O)C[NH+](C)C	N	235.6
CC(=[OH+])NCOC(=O)CN(C)C	O	217.3

OCNc1cccc(O)c1

ion formed	atom	proton affinity (kcal/mol)
OC[NH2+]c1cccc(O)c1	N	215.7
OCNc1cccc([OH2+])c1	O	183.8

CC(=O)Nc1ncc(Br)cn1

ion formed	atom	proton affinity (kcal/mol)
CC(=[OH+])Nc1ncc(Br)cn1	O	219.5

NCCC=NCCl

ion formed	atom	proton affinity (kcal/mol)
[NH3+]CCC=NCCl	N	227.9
NCCC=[NH+]CCl	N	227.0

COCNC(=O)C(N)C1CC1

ion formed	atom	proton affinity (kcal/mol)
COCNC(=O)C([NH3+])C1CC1	N	224.0
COCNC(=[OH+])C(N)C1CC1	O	221.3

O=C(O)CC(CF)=NO

ion formed	atom	proton affinity (kcal/mol)
O=C(O)CC(CF)=[NH+]O	N	204.9

CC(C)(C)c1coc(O)n1

ion formed	atom	proton affinity (kcal/mol)
CC(C)(C)c1coc(O)[nH+]1	N	218.3
CC(C)(C)c1coc([OH2+])n1	O	160.6

CNc1cnncn1

ion formed	atom	proton affinity (kcal/mol)
CNc1cn[nH+]cn1	N	228.3
CNc1c[nH+]ncn1	N	218.6
CNc1cnnc[nH+]1	N	211.4
C[NH2+]c1cnncn1	N	195.0

NC(=O)CC(=O)c1ccccc1C(N)=O

ion formed	atom	proton affinity (kcal/mol)
NC(=O)CC(=O)c1ccccc1C(N)=[OH+]	O	228.9
NC(=O)c1ccccc1C(=O)CC(N)=[OH+]	O	225.6

ONCc1nn[nH]n1

ion formed	atom	proton affinity (kcal/mol)
ONCc1n[nH]n[nH+]1	N	209.9
O[NH2+]Cc1nn[nH]n1	N	206.2
ONCc1nn[nH][nH+]1	N	195.8
ONCc1n[nH][nH+]n1	N	189.2